# Reaction energies (computed, gas phase, 298.15 K, from a machine-learned potential, ±0.03 eV)

reaction: type; reaction enthalpy (eV)
C(Cc1ccccc1)=NCc1ccccc1 + chlorine, ClCl → ClC(C=NCc1ccccc1)c1ccccc1 + hydrogen chloride, Cl: chlorination of a saturated carbon; -1.202
C(Cc1ccccc1)=NCc1ccccc1 + methane, C → CN=CCc1ccccc1 + toluene, Cc1ccccc1: exchange of groups with methane; 0.161
C=CCC=NCC(=O)O + hydrogen chloride, Cl → CC(Cl)CC=NCC(=O)O: addition of hydrogen chloride to the C=C bond; -0.761
C=CCC=NCC(=O)O + chlorine, ClCl → C=CCC=NC(Cl)C(=O)O + hydrogen chloride, Cl: chlorination of a saturated carbon; -1.177
C=CCC=NCC(C)=O + 1,3-butadiene, C=CC=C → CC(=O)CN=CCC1CC=CCC1: Diels-Alder reaction with 1,3-butadiene; -1.754
C=CCC=NCC(C)=O + hydrogen, [H][H] → CCCC=NCC(C)=O: hydrogenation of the C=C bond; -1.337
C=CCC=NCC=C + 1,3-butadiene, C=CC=C → C=CCC=NCC1CC=CCC1: Diels-Alder reaction with 1,3-butadiene; -1.775
C=CCC=NCC=C + hydrogen, [H][H] → C=CCN=CCCC: hydrogenation of the C=C bond; -1.330